Reaction enthalpies from bond strengths (calculated, isolated molecules, 298.15 K, bond dissociation enthalpies in kJ/mol, ±2 kJ/mol):

CSC1C(=O)NC(=O)C1O + N -> NO + CSC1CC(=O)NC1=O: ΔH 150.9 kJ/mol
  broken: O-C in CSC1C(=O)NC(=O)C1O 367.1, N-H in N 448.6
  formed: O-N in NO 265.9, C-H in CSC1CC(=O)NC1=O 398.9

Cc1ccc(C2C(=O)NC(=O)C2S)cc1 + Cl -> Cc1ccc(C2C(=O)NC(=O)C2(S)Cl)cc1 + [H][H]: ΔH 75.5 kJ/mol
  broken: C-H in Cc1ccc(C2C(=O)NC(=O)C2S)cc1 344.5, Cl-H in Cl 431.1
  formed: C-Cl in Cc1ccc(C2C(=O)NC(=O)C2(S)Cl)cc1 264.7, H-H in [H][H] 435.4

N#CCC1C(=O)NC(=O)C1O + [H][H] -> C#N + CC1C(=O)NC(=O)C1O: ΔH -19.3 kJ/mol
  broken: C-C in N#CCC1C(=O)NC(=O)C1O 501.8, H-H in [H][H] 435.4
  formed: C-H in C#N 528.3, C-H in CC1C(=O)NC(=O)C1O 428.2

NC(=O)C1C(=O)NC(=O)C1[SiH3] + ClCl -> O=C1NC(=O)C(Cl)C1[SiH3] + NC(=O)Cl: ΔH -71.3 kJ/mol
  broken: C-C in NC(=O)C1C(=O)NC(=O)C1[SiH3] 342.1, Cl-Cl in ClCl 242.0
  formed: C-Cl in O=C1NC(=O)C(Cl)C1[SiH3] 302.2, C-Cl in NC(=O)Cl 353.2

NC(=O)C1C(=O)NC(=O)C1c1ccccc1 + C -> Cc1ccccc1 + NC(=O)C1CC(=O)NC1=O: ΔH 14.8 kJ/mol
  broken: C-C in NC(=O)C1C(=O)NC(=O)C1c1ccccc1 411.0, C-H in C 438.0
  formed: C-C in Cc1ccccc1 431.1, C-H in NC(=O)C1CC(=O)NC1=O 403.1